# Conformers (computed, isolated molecules, atoms numbered as in the SMILES, hydrogens last, machine-learned potential, ±0.1 kcal/mol)

## C=C(CO/C=C/c1ccco1)OC(F)(F)F

| conformer | shape | ΔE (kcal/mol) |
| --- | --- | --- |
| 1 | C1-C2-C3-O4 0°; C2-C3-O4-C5 180°; C3-O4-C5-C6 0°; C5-C6-C7-C8 180°; C1-C2-O12-C13 -3° | 0.00 |
| 2 | C1-C2-C3-O4 -5°; C2-C3-O4-C5 -81°; C3-O4-C5-C6 5°; C5-C6-C7-C8 -180°; C1-C2-O12-C13 -75° | 1.05 |
| 3 | C1-C2-C3-O4 -117°; C2-C3-O4-C5 72°; C3-O4-C5-C6 -162°; C5-C6-C7-C8 -179°; C1-C2-O12-C13 4° | 1.47 |
| 4 | C1-C2-C3-O4 -119°; C2-C3-O4-C5 68°; C3-O4-C5-C6 -180°; C5-C6-C7-C8 -180°; C1-C2-O12-C13 9° | 1.50 |
| 5 | C1-C2-C3-O4 -1°; C2-C3-O4-C5 -83°; C3-O4-C5-C6 7°; C5-C6-C7-C8 -177°; C1-C2-O12-C13 127° | 1.57 |

## C=C(CO/C=C\c1ccco1)c1ccc(C)cc1

| conformer | shape | ΔE (kcal/mol) |
| --- | --- | --- |
| 1 | C1-C2-C3-O4 128°; C2-C3-O4-C5 -70°; C3-O4-C5-C6 151°; C5-C6-C7-C8 -2°; C1-C2-C12-C13 -37° | 0.00 |
| 2 | C1-C2-C3-O4 -132°; C2-C3-O4-C5 64°; C3-O4-C5-C6 -155°; C5-C6-C7-C8 -2°; C1-C2-C12-C13 36° | 0.13 |
| 3 | C1-C2-C3-O4 131°; C2-C3-O4-C5 177°; C3-O4-C5-C6 -162°; C5-C6-C7-C8 0°; C1-C2-C12-C13 149° | 0.29 |
| 4 | C1-C2-C3-O4 -130°; C2-C3-O4-C5 -176°; C3-O4-C5-C6 160°; C5-C6-C7-C8 1°; C1-C2-C12-C13 -152° | 0.29 |
| 5 | C1-C2-C3-O4 -5°; C2-C3-O4-C5 -78°; C3-O4-C5-C6 174°; C5-C6-C7-C8 2°; C1-C2-C12-C13 -41° | 0.43 |

## C=C(CO/C=C/c1cccs1)Oc1ccccc1

| conformer | shape | ΔE (kcal/mol) |
| --- | --- | --- |
| 1 | C1-C2-C3-O4 -1°; C2-C3-O4-C5 -178°; C3-O4-C5-C6 -1°; C5-C6-C7-C8 -32°; C1-C2-O12-C13 2° | 0.00 |
| 2 | C1-C2-C3-O4 -33°; C2-C3-O4-C5 -73°; C3-O4-C5-C6 1°; C5-C6-C7-C8 5°; C1-C2-O12-C13 2° | 0.47 |
| 3 | C1-C2-C3-O4 121°; C2-C3-O4-C5 176°; C3-O4-C5-C6 2°; C5-C6-C7-C8 -174°; C1-C2-O12-C13 133° | 0.88 |
| 4 | C1-C2-C3-O4 -118°; C2-C3-O4-C5 -176°; C3-O4-C5-C6 -1°; C5-C6-C7-C8 -172°; C1-C2-O12-C13 -131° | 0.92 |
| 5 | C1-C2-C3-O4 -14°; C2-C3-O4-C5 177°; C3-O4-C5-C6 -1°; C5-C6-C7-C8 24°; C1-C2-O12-C13 113° | 1.16 |

## C=C(CO/C=C/c1cccs1)c1cccs1

| conformer | shape | ΔE (kcal/mol) |
| --- | --- | --- |
| 1 | C1-C2-C3-O4 -114°; C2-C3-O4-C5 -176°; C3-O4-C5-C6 0°; C5-C6-C7-C8 -177°; C1-C2-C12-C13 177° | 0.00 |
| 2 | C1-C2-C3-O4 1°; C2-C3-O4-C5 -179°; C3-O4-C5-C6 -2°; C5-C6-C7-C8 173°; C1-C2-C12-C13 31° | 0.83 |
| 3 | C1-C2-C3-O4 -113°; C2-C3-O4-C5 -175°; C3-O4-C5-C6 -1°; C5-C6-C7-C8 -175°; C1-C2-C12-C13 -29° | 0.91 |
| 4 | C1-C2-C3-O4 -10°; C2-C3-O4-C5 -81°; C3-O4-C5-C6 6°; C5-C6-C7-C8 -180°; C1-C2-C12-C13 -30° | 0.94 |
| 5 | C1-C2-C3-O4 136°; C2-C3-O4-C5 -71°; C3-O4-C5-C6 -2°; C5-C6-C7-C8 -179°; C1-C2-C12-C13 -30° | 1.52 |